Tautomeric equilibria, calculated (gas phase, 298.15 K, ±0.6 kcal/mol)

| tautomer A | tautomer B | ΔH (A to B) (kcal/mol) | ΔG (A to B) (kcal/mol) | B at equilibrium (%) |
| --- | --- | --- | --- | --- |
| O=[N+]([O-])C1=C(O)OC1 | O=C1OCC1[N+](=O)[O-] | -22.3 | -22.3 | >99 |
| O=C1OCC1=[N+]([O-])O | O=C1OCC1[N+](=O)[O-] | -12.8 | -12.5 | >99 |
| C=CC(Cl)CC(C=C)OC(=C)O | C=CC(Cl)CC(C=C)OC(C)=O | -27.4 | -28.5 | >99 |
| C=Cc1[nH]ccc2cnnc1-2 | C=Cc1nccc2c[nH]nc12 | -12.1 | -12.1 | >99 |
| C=Cc1nccc2cn[nH]c12 | C=Cc1nccc2c[nH]nc12 | 3.3 | 3.4 | <1 |
| C=C(O)Nc1ccnc(C(C)(C)C)c1 | CC(=O)Nc1ccnc(C(C)(C)C)c1 | -23.6 | -24.1 | >99 |
| C=C(O)N=c1cc[nH]c(C(C)(C)C)c1 | CC(=O)Nc1ccnc(C(C)(C)C)c1 | -34.6 | -35.3 | >99 |
| CC(=O)N=c1cc[nH]c(C(C)(C)C)c1 | CC(=O)Nc1ccnc(C(C)(C)C)c1 | -16.7 | -16.8 | >99 |
| C=C(O)N1CCC(N)CC1 | CC(=O)N1CCC(N)CC1 | -24.1 | -24.5 | >99 |
| COC(=O)C=C(O)SC | COC(=O)CC(=O)SC | -4.9 | -6.1 | >99 |
| COC(O)=CC(=O)SC | COC(=O)CC(=O)SC | -7.5 | -8.7 | >99 |
| N=C1C=CC2=CC=CC(C(N)=O)C2=C1 | NC(=O)c1cccc2ccc(N)cc12 | -37.5 | -37.0 | >99 |
| N=C(O)c1cccc2ccc(N)cc12 | NC(=O)c1cccc2ccc(N)cc12 | -11.8 | -12.2 | >99 |
| N=C1C=CC2=CC=CC(C(=N)O)C2=C1 | NC(=O)c1cccc2ccc(N)cc12 | -50.0 | -49.9 | >99 |
| N=C1C=Cc2cccc(=C(N)O)c2=C1 | NC(=O)c1cccc2ccc(N)cc12 | -45.8 | -46.0 | >99 |
| C=C(O)OCCC(CCC)C(C)(C)C | CCCC(CCOC(C)=O)C(C)(C)C | -25.2 | -26.3 | >99 |